**Enthalpies of homolysis, computed (gas phase, 298.15 K, some bonds left out, machine-learned potential, ±0.5 kcal/mol)**

COc1ccnc(F)c1

bond	radicals formed	enthalpy of homolysis (kcal/mol)
C-F	COc1c[c]ncc1 + fluorine atom ([F])	126.4
C-H	COc1[c]c(F)ncc1 + hydrogen atom ([H])	115.2
C-H	COc1[c]cnc(F)c1 + hydrogen atom ([H])	115.0
C-H	COc1c[c]nc(F)c1 + hydrogen atom ([H])	108.8
C-O	methoxy radical (C[O]) + Fc1c[c]ccn1	104.2
C-H	[CH2]Oc1ccnc(F)c1 + hydrogen atom ([H])	98.9
C-O	methyl radical ([CH3]) + [O]c1ccnc(F)c1	73.8

COc1ccnc(S)c1

bond	radicals formed	enthalpy of homolysis (kcal/mol)
C-H	COc1[c]cnc(S)c1 + hydrogen atom ([H])	114.4
C-H	COc1[c]c(S)ncc1 + hydrogen atom ([H])	113.6
C-H	COc1c[c]nc(S)c1 + hydrogen atom ([H])	107.9
C-O	methoxy radical (C[O]) + Sc1c[c]ccn1	103.5
C-H	[CH2]Oc1ccnc(S)c1 + hydrogen atom ([H])	98.6
S-H	COc1ccnc([S])c1 + hydrogen atom ([H])	86.4
C-S	COc1c[c]ncc1 + sulfanyl radical ([SH])	84.9
C-O	methyl radical ([CH3]) + [O]c1ccnc(S)c1	73.0

COc1ccncc1

bond	radicals formed	enthalpy of homolysis (kcal/mol)
C-H	COc1[c]cncc1 + hydrogen atom ([H])	113.2
C-H	COc1c[c]ncc1 + hydrogen atom ([H])	107.0
C-O	methoxy radical (C[O]) + [c]1ccncc1	102.9
C-H	[CH2]Oc1ccncc1 + hydrogen atom ([H])	98.4
C-O	methyl radical ([CH3]) + [O]c1ccncc1	71.8

CSc1cc(C)ccn1

bond	radicals formed	enthalpy of homolysis (kcal/mol)
C-H	CSc1cc(C)[c]cn1 + hydrogen atom ([H])	113.9
C-H	CSc1[c]c(C)ccn1 + hydrogen atom ([H])	113.5
C-H	CSc1cc(C)c[c]n1 + hydrogen atom ([H])	107.6
C-C	CSc1c[c]ccn1 + methyl radical ([CH3])	103.6
C-H	[CH2]Sc1cc(C)ccn1 + hydrogen atom ([H])	94.5
C-H	[CH2]c1ccnc(SC)c1 + hydrogen atom ([H])	91.1
C-S	C[S] + Cc1c[c]ncc1	84.5
C-S	methyl radical ([CH3]) + Cc1ccnc([S])c1	73.8

CSc1cc(N)ccn1

bond	radicals formed	enthalpy of homolysis (kcal/mol)
C-H	CSc1cc(N)[c]cn1 + hydrogen atom ([H])	114.6
C-H	CSc1[c]c(N)ccn1 + hydrogen atom ([H])	114.2
C-H	CSc1cc(N)c[c]n1 + hydrogen atom ([H])	107.6
C-N	CSc1c[c]ccn1 + amino radical ([NH2])	106.2
N-H	CSc1cc([NH])ccn1 + hydrogen atom ([H])	96.4
C-H	[CH2]Sc1cc(N)ccn1 + hydrogen atom ([H])	94.6
C-S	C[S] + Nc1c[c]ncc1	84.5
C-S	methyl radical ([CH3]) + Nc1ccnc([S])c1	73.9

CSc1ccnc(C)c1

bond	radicals formed	enthalpy of homolysis (kcal/mol)
C-H	CSc1[c]c(C)ncc1 + hydrogen atom ([H])	112.1
C-H	CSc1c[c]nc(C)c1 + hydrogen atom ([H])	106.4
C-C	CSc1c[c]ncc1 + methyl radical ([CH3])	99.6
C-H	[CH2]Sc1ccnc(C)c1 + hydrogen atom ([H])	94.7
C-H	[CH2]c1cc(SC)ccn1 + hydrogen atom ([H])	91.2
C-S	methyl radical ([CH3]) + Cc1cc([S])ccn1	71.0